# Conformers, computed (gas phase, atoms numbered as in the SMILES, hydrogens last, ±0.4 kJ/mol)

## COCCN(C=O)CCl

| conformer | shape | energy above the lowest (kJ/mol) |
| --- | --- | --- |
| 1 | C1-O2-C3-C4 177°; O2-C3-C4-N5 -63°; C3-C4-N5-C6 -94°; C4-N5-C6-O7 5°; C4-N5-C8-Cl9 76° | 0.0 |
| 2 | C1-O2-C3-C4 177°; O2-C3-C4-N5 -64°; C3-C4-N5-C6 -106°; C4-N5-C6-O7 -175°; C4-N5-C8-Cl9 75° | 6.5 |
| 3 | C1-O2-C3-C4 66°; O2-C3-C4-N5 46°; C3-C4-N5-C6 -128°; C4-N5-C6-O7 4°; C4-N5-C8-Cl9 69° | 7.8 |
| 4 | C1-O2-C3-C4 -176°; O2-C3-C4-N5 -58°; C3-C4-N5-C6 161°; C4-N5-C6-O7 -6°; C4-N5-C8-Cl9 -68° | 8.7 |
| 5 | C1-O2-C3-C4 178°; O2-C3-C4-N5 -180°; C3-C4-N5-C6 77°; C4-N5-C6-O7 3°; C4-N5-C8-Cl9 77° | 10.0 |

## COCCN(C=O)CS

| conformer | shape | energy above the lowest (kJ/mol) |
| --- | --- | --- |
| 1 | C1-O2-C3-C4 168°; O2-C3-C4-N5 -63°; C3-C4-N5-C6 89°; C4-N5-C6-O7 -168°; C4-N5-C8-S9 90° | 0.0 |
| 2 | C1-O2-C3-C4 -176°; O2-C3-C4-N5 63°; C3-C4-N5-C6 88°; C4-N5-C6-O7 -1°; C4-N5-C8-S9 -71° | 0.0 |
| 3 | C1-O2-C3-C4 -177°; O2-C3-C4-N5 68°; C3-C4-N5-C6 -110°; C4-N5-C6-O7 -170°; C4-N5-C8-S9 84° | 2.3 |
| 4 | C1-O2-C3-C4 178°; O2-C3-C4-N5 -65°; C3-C4-N5-C6 -97°; C4-N5-C6-O7 4°; C4-N5-C8-S9 69° | 2.8 |
| 5 | C1-O2-C3-C4 180°; O2-C3-C4-N5 179°; C3-C4-N5-C6 -99°; C4-N5-C6-O7 173°; C4-N5-C8-S9 -95° | 4.4 |